Enthalpies of isomers, calculated (isolated molecules, 298.15 K):

C14H13NO3 (±0.3 kcal/mol)

isomer	ΔH relative to the lowest isomer listed (kcal/mol)
C=CO[C@H](/C=C/CC(=O)O)c1ccc(C#N)cc1	0.0
C=CO[C@H](/C=C\CC(=O)O)c1ccc(C#N)cc1	0.6

C14H13F3N4OS (±0.3 kcal/mol)

isomer	ΔH relative to the lowest isomer listed (kcal/mol)
O=C(c1ccncn1)[C@H]([C@@H]1C[C@@H]1CCc1nncs1)C(F)(F)F	5.3
O=C(c1ccncn1)[C@H]([C@@H]1C[C@H]1CCc1nncs1)C(F)(F)F	0.0
O=C(c1ccncn1)[C@H]([C@H]1C[C@@H]1CCc1nncs1)C(F)(F)F	3.5
O=C(c1ccncn1)[C@H]([C@H]1C[C@H]1CCc1nncs1)C(F)(F)F	3.4

C13H14NOP (±0.3 kcal/mol)

isomer	ΔH relative to the lowest isomer listed (kcal/mol)
CP(C)[C@H](C=O)/C=C/c1ccc(C#N)cc1	0.0
CP(C)[C@H](C=O)/C=C\c1ccc(C#N)cc1	2.0

C8H14O2 (±0.5 kcal/mol)

isomer	ΔH relative to the lowest isomer listed (kcal/mol)
C#CCC[C@H](O)[C@@H](O)CC	40.1
CC(=O)C(=O)CC(C)(C)C	0.0
CO[C@H]1CCCC[C@H]1C=O	12.1
C=C(C)/C=C/[C@H](O)COC	35.8

C7H7N3O2S (±0.6 kcal/mol)

isomer	ΔH relative to the lowest isomer listed (kcal/mol)
C#CC[C@H](CC(=O)O)c1nnsn1	30.0
C#C/C=C(/OC)Sc1[nH]nnc1O	78.1
CCCC#Cc1nnc([N+](=O)[O-])s1	112.7
NC(=O)/C=C/O/N=C/c1ccsn1	32.4
NS(=O)(=O)c1n[nH]c2ccccc12	0.0

C10H15NO2 (±0.2 kcal/mol)

isomer	ΔH relative to the lowest isomer listed (kcal/mol)
C=C[C@H](N/C=C/C1CC1)OC(C)=O	1.1
C=C[C@H](N/C=C\C1CC1)OC(C)=O	0.0

C11H10FNO2 (±0.2 kcal/mol)

isomer	ΔH relative to the lowest isomer listed (kcal/mol)
CC(=O)[C@H]1C(=O)N[C@H]1c1ccc(F)cc1	2.9
CC(=O)[C@H]1C(=O)N[C@@H]1c1ccc(F)cc1	0.0

C9H17NO2 (±0.2 kcal/mol)

isomer	ΔH relative to the lowest isomer listed (kcal/mol)
CC(C)[C@H]1CCC[C@@H](C(=O)O)N1	0.6
CC(C)[C@H]1CCC[C@H](C(=O)O)N1	0.0